## Conformers, computed (gas phase, atoms numbered as in the SMILES, hydrogens last, from a machine-learned potential, ±0.4 kJ/mol)

### C=C[C@@H]1C=C[C@@H]([C@H]2CO2)C=C1

| conformer | shape | relative energy (kJ/mol) |
| --- | --- | --- |
| 1 | C1-C2-C3-C4 -119°; C5-C6-C7-C8 -144° | 0.0 |
| 2 | C1-C2-C3-C4 -119°; C5-C6-C7-C8 97° | 1.6 |
| 3 | C1-C2-C3-C4 114°; C5-C6-C7-C8 97° | 4.7 |
| 4 | C1-C2-C3-C4 -119°; C5-C6-C7-C8 -16° | 7.9 |
| 5 | C1-C2-C3-C4 110°; C5-C6-C7-C8 -16° | 10.9 |

### C#C[C@H]1CC[C@H](N(CN)C(N)=O)[C@H]1OCC1CC1

| conformer | shape | relative energy (kJ/mol) |
| --- | --- | --- |
| 1 | C5-C6-N7-C8 -29°; C6-N7-C8-N9 85°; N7-C8-N9-H28 71°; C6-N7-C10-N11 17°; N7-C10-N11-H30 171°; hydrogen bond N11-H···O14 2.08 Å | 0.0 |
| 2 | C5-C6-N7-C8 138°; C6-N7-C8-N9 82°; N7-C8-N9-H28 -54°; C6-N7-C10-N11 -176°; N7-C10-N11-H30 26°; hydrogen bond N9-H···O14 2.25 Å | 1.8 |
| 3 | C5-C6-N7-C8 -47°; C6-N7-C8-N9 -92°; N7-C8-N9-H28 173°; C6-N7-C10-N11 -7°; N7-C10-N11-H30 173°; hydrogen bond N11-H···O14 2.11 Å | 3.1 |
| 4 | C5-C6-N7-C8 -30°; C6-N7-C8-N9 -70°; N7-C8-N9-H28 -73°; C6-N7-C10-N11 3°; N7-C10-N11-H30 173°; hydrogen bond N11-H···O14 2.04 Å | 9.3 |
| 5 | C5-C6-N7-C8 -53°; C6-N7-C8-N9 -122°; N7-C8-N9-H28 63°; C6-N7-C10-N11 -176°; N7-C10-N11-H30 -34°; hydrogen bond N11-H···N9 2.12 Å | 9.7 |

### C#C[C@H]1CC[C@H](N(CN)C(N)=O)[C@@H]1OCC1CC1

| conformer | shape | relative energy (kJ/mol) |
| --- | --- | --- |
| 1 | C5-C6-N7-C8 -53°; C6-N7-C8-N9 -119°; N7-C8-N9-H28 70°; C6-N7-C10-N11 179°; N7-C10-N11-H30 -170°; hydrogen bond N9-H···O14 2.28 Å; hydrogen bond N11-H···N9 2.09 Å | 0.0 |
| 2 | C5-C6-N7-C8 -31°; C6-N7-C8-N9 -105°; N7-C8-N9-H28 63°; C6-N7-C10-N11 173°; N7-C10-N11-H30 -171°; hydrogen bond N9-H···O14 2.21 Å; hydrogen bond N11-H···N9 2.14 Å | 2.1 |
| 3 | C5-C6-N7-C8 -57°; C6-N7-C8-N9 -105°; N7-C8-N9-H28 -63°; C6-N7-C10-N11 -179°; N7-C10-N11-H30 167°; hydrogen bond N9-H···O14 2.18 Å | 7.9 |
| 4 | C5-C6-N7-C8 -40°; C6-N7-C8-N9 -102°; N7-C8-N9-H28 57°; C6-N7-C10-N11 179°; N7-C10-N11-H30 34°; hydrogen bond N9-H···O14 2.20 Å | 9.3 |
| 5 | C5-C6-N7-C8 152°; C6-N7-C8-N9 -132°; N7-C8-N9-H28 66°; C6-N7-C10-N11 -172°; N7-C10-N11-H30 -27°; hydrogen bond N11-H···N9 2.09 Å | 14.3 |

### C#C[C@H]1CC[C@@H](N(CN)C(N)=O)[C@H]1OCC1CC1

| conformer | shape | relative energy (kJ/mol) |
| --- | --- | --- |
| 1 | C5-C6-N7-C8 47°; C6-N7-C8-N9 120°; N7-C8-N9-H28 -72°; C6-N7-C10-N11 180°; N7-C10-N11-H30 35°; hydrogen bond N11-H···N9 2.09 Å | 0.0 |
| 2 | C5-C6-N7-C8 45°; C6-N7-C8-N9 -126°; N7-C8-N9-H28 -178°; C6-N7-C10-N11 -176°; N7-C10-N11-H30 -31°; hydrogen bond N11-H···N9 2.13 Å | 3.1 |
| 3 | C5-C6-N7-C8 36°; C6-N7-C8-N9 -100°; N7-C8-N9-H28 -55°; C6-N7-C10-N11 176°; N7-C10-N11-H30 168° | 10.6 |
| 4 | C5-C6-N7-C8 133°; C6-N7-C8-N9 -113°; N7-C8-N9-H28 -174°; C6-N7-C10-N11 175°; N7-C10-N11-H30 -34°; hydrogen bond N11-H···N9 2.21 Å | 12.5 |
| 5 | C5-C6-N7-C8 50°; C6-N7-C8-N9 113°; N7-C8-N9-H28 62°; C6-N7-C10-N11 -5°; N7-C10-N11-H30 -170° | 13.5 |

### C#C[C@H]1CC[C@@H](N(CN)C(N)=O)[C@@H]1OCC1CC1

| conformer | shape | relative energy (kJ/mol) |
| --- | --- | --- |
| 1 | C5-C6-N7-C8 -134°; C6-N7-C8-N9 -93°; N7-C8-N9-H28 61°; C6-N7-C10-N11 165°; N7-C10-N11-H30 -173°; hydrogen bond N11-H···N9 2.22 Å | 0.0 |
| 2 | C5-C6-N7-C8 -133°; C6-N7-C8-N9 -92°; N7-C8-N9-H28 60°; C6-N7-C10-N11 164°; N7-C10-N11-H30 -172°; hydrogen bond N11-H···N9 2.23 Å | 0.9 |
| 3 | C5-C6-N7-C8 -142°; C6-N7-C8-N9 -86°; N7-C8-N9-H28 56°; C6-N7-C10-N11 172°; N7-C10-N11-H30 166°; hydrogen bond N9-H···O14 2.28 Å | 5.7 |
| 4 | C5-C6-N7-C8 -135°; C6-N7-C8-N9 -94°; N7-C8-N9-H28 62°; C6-N7-C10-N11 166°; N7-C10-N11-H30 -42°; hydrogen bond N11-H···N9 2.23 Å | 6.6 |
| 5 | C5-C6-N7-C8 -146°; C6-N7-C8-N9 128°; N7-C8-N9-H28 -66°; C6-N7-C10-N11 175°; N7-C10-N11-H30 168°; hydrogen bond N11-H···N9 2.11 Å | 14.4 |

### O=C(O)C(Br)C(=O)O

| conformer | shape | relative energy (kJ/mol) |
| --- | --- | --- |
| 1 | O1-C2-O3-H9 2°; O1-C2-C4-Br5 -89°; C2-C4-C6-O7 150°; C4-C6-O8-H11 9°; hydrogen bond O8-H···O1 1.82 Å | 0.0 |
| 2 | O1-C2-O3-H9 4°; O1-C2-C4-Br5 11°; C2-C4-C6-O7 22°; C4-C6-O8-H11 -178° | 3.6 |
| 3 | O1-C2-O3-H9 2°; O1-C2-C4-Br5 2°; C2-C4-C6-O7 -135°; C4-C6-O8-H11 179° | 3.8 |
| 4 | O1-C2-O3-H9 1°; O1-C2-C4-Br5 101°; C2-C4-C6-O7 64°; C4-C6-O8-H11 -1° | 11.1 |
| 5 | O1-C2-O3-H9 0°; O1-C2-C4-Br5 -114°; C2-C4-C6-O7 -130°; C4-C6-O8-H11 -5° | 12.7 |